A relaxed molecule, calculated positions (pm). Atoms in no particular order

| atom | x (pm) | y (pm) | z (pm) |
| --- | --- | --- | --- |
| O1 | 124.6 | -114.7 | 262.0 |
| C2 | 197.4 | -97.5 | 32.4 |
| C3 | -241.8 | -40.7 | 32.0 |
| C4 | 91.7 | 112.4 | -63.0 |
| C5 | 198.2 | 43.4 | -20.2 |
| H6 | -85.0 | 166.1 | -253.6 |
| C7 | -316.1 | -3.6 | -78.3 |
| O8 | 340.5 | -74.1 | 219.1 |
| H9 | 104.8 | -148.5 | 7.9 |
| H10 | -324.0 | 98.5 | -265.8 |
| H11 | -288.3 | -96.7 | 111.8 |
| H12 | 295.3 | 91.1 | -25.5 |
| C13 | -262.2 | 70.6 | -181.9 |
| C14 | -128.7 | 107.7 | -173.9 |
| H15 | 110.8 | 210.8 | -104.8 |
| H16 | -50.5 | -30.0 | 126.1 |
| C17 | -108.0 | -3.4 | 38.4 |
| F18 | -445.4 | -39.4 | -84.8 |
| C19 | -49.1 | 69.9 | -65.1 |
| C20 | 213.1 | -98.0 | 182.3 |
| H21 | 341.1 | -71.9 | 315.5 |
| H22 | 281.4 | -151.9 | -10.7 |

Bonds of each atom but hydrogen, with their lengths:
O1: C20 120.3
C2: C5 150.4, H9 108.5, C20 150.7, H22 109.0
C3: C7 138.1, H11 108.0, C17 139.0
C4: C5 133.9, H15 108.6, C19 147.1
C5: C2 150.4, C4 133.9, H12 108.3
C7: C3 138.1, C13 138.4, F18 134.3
O8: C20 134.7, H21 96.4
C13: C7 138.4, H10 107.9, C14 138.8
C14: H6 108.0, C13 138.8, C19 140.0
C17: C3 139.0, H16 108.2, C19 139.8
F18: C7 134.3
C19: C4 147.1, C14 140.0, C17 139.8
C20: O1 120.3, C2 150.7, O8 134.7

Double bonds: O1=C20, C4=C5
Aromatic bonds: C3:C7, C3:C17, C7:C13, C13:C14, C14:C19, C17:C19

SMILES: O=C(O)C/C=C\c1ccc(F)cc1

Atoms in the order of the SMILES: O1, C20, O8, C2, C5, C4, C19, C14, C13, C7, F18, C3, C17